Calculated reaction enthalpies from bond strengths (isolated molecules, 298.15 K, bond dissociation enthalpies in kJ/mol, ±2 kJ/mol)

C#CCC1COCO1 + ClCl -> C#CCC1COC(Cl)O1 + Cl; broken C-H in C#CCC1COCO1 393, Cl-Cl in ClCl 242; formed C-Cl in C#CCC1COC(Cl)O1 355, H-Cl in Cl 431; ΔH 635 - 786 = -151 kJ/mol

NC(=O)CNC(=O)OCCc1ccccc1 + S -> NS + O=CCNC(=O)OCCc1ccccc1; broken N-C in NC(=O)CNC(=O)OCCc1ccccc1 419, S-H in S 380; formed N-S in NS 279, C-H in O=CCNC(=O)OCCc1ccccc1 377; ΔH 799 - 656 = 143 kJ/mol